Calculated conformers (gas phase, atoms numbered as in the SMILES, hydrogens last, from a machine-learned potential, ±0.4 kJ/mol):

**OCc1cccc(O)c1**

conformer: shape, relative energy (kJ/mol)
1: H10-O1-C2-C3 58°; O1-C2-C3-C4 -139°; C6-C7-O8-H16 -180°, 0.00
2: H10-O1-C2-C3 -56°; O1-C2-C3-C4 -42°; C6-C7-O8-H16 0°, 1.38
3: H10-O1-C2-C3 173°; O1-C2-C3-C4 163°; C6-C7-O8-H16 -180°, 3.50
4: H10-O1-C2-C3 -173°; O1-C2-C3-C4 24°; C6-C7-O8-H16 -1°, 5.68
5: H10-O1-C2-C3 175°; O1-C2-C3-C4 -15°; C6-C7-O8-H16 180°, 6.51

**Sc1cccc(Br)c1**

1: H9-S1-C2-C3 180°, 0.00
2: H9-S1-C2-C3 -1°, 0.38

**c1ccc(Cc2cccc(C3CC3)c2)cc1**

1: C3-C4-C5-C6 123°; C4-C5-C6-C7 131°; C9-C10-C11-C12 -144°, 0.00
2: C3-C4-C5-C6 117°; C4-C5-C6-C7 -64°; C9-C10-C11-C12 -142°, 1.32
3: C3-C4-C5-C6 -70°; C4-C5-C6-C7 -71°; C9-C10-C11-C12 -35°, 1.79
4: C3-C4-C5-C6 -54°; C4-C5-C6-C7 128°; C9-C10-C11-C12 -128°, 4.53
5: C3-C4-C5-C6 155°; C4-C5-C6-C7 109°; C9-C10-C11-C12 -62°, 5.14

**Brc1cc(Cc2ccccc2)cc(C2CC2)c1**

1: C3-C4-C5-C6 116°; C4-C5-C6-C7 116°; C12-C13-C14-C15 144°, 0.00
2: C3-C4-C5-C6 109°; C4-C5-C6-C7 -70°; C12-C13-C14-C15 37°, 0.16
3: C3-C4-C5-C6 29°; C4-C5-C6-C7 70°; C12-C13-C14-C15 -145°, 0.56
4: C3-C4-C5-C6 65°; C4-C5-C6-C7 -113°; C12-C13-C14-C15 -36°, 0.69
5: C3-C4-C5-C6 -90°; C4-C5-C6-C7 -90°; C12-C13-C14-C15 144°, 1.68

**C#Cc1cc(Br)cc(C(C)C)c1**

1: C7-C8-C9-C10 62°, 0.00
2: C7-C8-C9-C10 118°, 0.18

**C#Cc1cc(Br)cc(C(N)=O)c1**

1: C7-C8-C9-N10 160°; C8-C9-N10-H16 -172°, 0.00
2: C7-C8-C9-N10 -21°; C8-C9-N10-H16 -21°, 0.54